Bond strengths (calculated, gas phase, 298.15 K, ±0.5 kcal/mol)

**CC(=O)Oc1ccc(C(=O)O)[nH]1**

| bond | radicals formed | bond dissociation enthalpy (kcal/mol) |
| --- | --- | --- |
| C-C | [CH3] + O=[C]Oc1ccc(C(=O)O)[nH]1 | 95.9 |
| C-O | C[C]=O + [O]c1ccc(C(=O)O)[nH]1 | 60.7 |
| C-O | CC([O])=O + O=C(O)c1cc[c][nH]1 | 106.0 |
| C-C | CC(=O)Oc1cc[c][nH]1 + O=[C]O | 117.9 |
| C-O | CC(=O)Oc1ccc([C]=O)[nH]1 + [OH] | 109.2 |
| C-H | [CH2]C(=O)Oc1ccc(C(=O)O)[nH]1 + [H] | 98.0 |
| C-H | CC(=O)Oc1[c]cc(C(=O)O)[nH]1 + [H] | 121.0 |
| C-H | CC(=O)Oc1c[c]c(C(=O)O)[nH]1 + [H] | 120.4 |
| O-H | CC(=O)Oc1ccc(C([O])=O)[nH]1 + [H] | 110.8 |
| N-H | CC(=O)OC1=CC=C(C(=O)O)[N]1 + [H] | 94.0 |

**CC(=O)Oc1ccc(CN)[nH]1**

| bond | radicals formed | bond dissociation enthalpy (kcal/mol) |
| --- | --- | --- |
| C-C | [CH3] + NCc1ccc(O[C]=O)[nH]1 | 94.7 |
| C-O | C[C]=O + NCc1ccc([O])[nH]1 | 56.8 |
| C-O | CC([O])=O + NCc1cc[c][nH]1 | 105.3 |
| C-C | CC(=O)Oc1cc[c][nH]1 + [CH2]N | 104.3 |
| C-N | [CH2]c1ccc(OC(C)=O)[nH]1 + [NH2] | 71.3 |
| C-H | [CH2]C(=O)Oc1ccc(CN)[nH]1 + [H] | 98.8 |
| C-H | CC(=O)Oc1[c]cc(CN)[nH]1 + [H] | 120.6 |
| C-H | CC(=O)Oc1c[c]c(CN)[nH]1 + [H] | 119.4 |
| C-H | CC(=O)Oc1ccc([CH]N)[nH]1 + [H] | 82.3 |
| N-H | CC(=O)Oc1ccc(C[NH])[nH]1 + [H] | 100.7 |
| N-H | CC(=O)OC1=CC=C(CN)[N]1 + [H] | 86.4 |

**CC(=O)Oc1ccc(N)[nH]1**

| bond | radicals formed | bond dissociation enthalpy (kcal/mol) |
| --- | --- | --- |
| C-C | [CH3] + Nc1ccc(O[C]=O)[nH]1 | 96.1 |
| C-O | C[C]=O + Nc1ccc([O])[nH]1 | 52.8 |
| C-O | CC([O])=O + Nc1cc[c][nH]1 | 105.3 |
| C-N | CC(=O)Oc1cc[c][nH]1 + [NH2] | 108.3 |
| C-H | [CH2]C(=O)Oc1ccc(N)[nH]1 + [H] | 97.8 |
| C-H | CC(=O)Oc1[c]cc(N)[nH]1 + [H] | 120.4 |
| C-H | CC(=O)Oc1c[c]c(N)[nH]1 + [H] | 119.6 |
| N-H | CC(=O)Oc1ccc([NH])[nH]1 + [H] | 77.3 |
| N-H | CC(=O)OC1=CC=C(N)[N]1 + [H] | 73.5 |